## Calculated proton affinities (isolated molecules, 298.15 K, from a machine-learned potential, ±0.5 kcal/mol)

### BrC1CCCCO1

ion formed	atom	proton affinity (kcal/mol)
BrC1CCCC[OH+]1	O	188.7

### CN(C)C1CCOCS1

ion formed	atom	proton affinity (kcal/mol)
C[NH+](C)C1CCOCS1	N	226.5
CN(C)C1CC[OH+]CS1	O	196.2